# Reaction enthalpies from bond strengths (computed, isolated molecules, 298.15 K, bond dissociation enthalpies in kcal/mol, ±0.5 kcal/mol)

NC=CC=CCCl + ClCl → NCl + ClC=CC=CCCl
Broken: N-C in NC=CC=CCCl 104.0, Cl-Cl in ClCl 57.8
Formed: N-Cl in NCl 61.3, C-Cl in ClC=CC=CCCl 96.0
ΔH = 161.8 - 157.3 = 4.5 kcal/mol